# Geometry, computed (gas phase, Å, at the energy minimum)

17
C4H8N2O3
H 0.114 -3.329 1.241
C 0.458 1.264 -2.540
H 0.201 2.136 -3.131
H -0.431 0.251 2.524
O -0.460 0.091 -0.725
C 0.003 0.001 1.554
C 0.583 -1.399 1.664
H -1.075 -2.153 0.742
H 0.206 0.349 -3.068
H 0.824 0.693 1.359
H 1.530 1.268 -2.351
O -0.597 2.337 -0.656
N -1.075 0.094 0.578
C -0.250 1.336 -1.225
N -0.225 -2.386 1.222
H -1.482 1.025 0.646
O 1.676 -1.580 2.164
SMILES: CC(=O)ONCC(N)=O

18
C5H9NO3
H -0.993 -1.593 1.980
O 1.446 0.048 0.578
H 1.820 2.706 -1.264
C -1.331 -0.552 0.149
C 1.139 1.298 0.163
H -1.803 0.358 0.505
H 1.546 1.062 -1.888
H -2.929 -0.935 -1.318
H 0.235 0.440 2.050
H 0.042 -2.106 0.641
C -1.987 -1.293 -0.925
C 1.931 1.648 -1.055
O 0.333 1.999 0.721
H 2.977 1.392 -0.911
O -0.862 -0.457 -1.201
N 0.650 -0.417 1.684
H -1.799 -2.355 -1.027
C -0.416 -1.242 1.121
SMILES: CC(=O)ONC[C@@H]1CO1